Computed isomers (gas phase, 298.15 K)

**C7H12O2S (±0.8 kJ/mol)**

isomer                 enthalpy above the lowest of these (kJ/mol)
C=C[C@@H](S)O/C=C\COC  0.2
C=C[C@@H](S)O/C=C/COC  0.0

**C4H7BrN2S (±1.5 kJ/mol)**

isomer          enthalpy above the lowest of these (kJ/mol)
S=C(NBr)NC1CC1  26.5
C=CCNC(=S)NBr   0.0

**C7H12O2S (±1.9 kJ/mol)**

isomer                       enthalpy above the lowest of these (kJ/mol)
CC[C@@H](C=O)/C=C/[S@](C)=O  201.4
CS[C@@H]1CCC(=O)[C@@H](O)C1  36.3
CC(=O)O[C@@H]1CC[C@@H](S)C1  0.0

**C13H23N3O2S (±1.2 kJ/mol)**

isomer                                             enthalpy above the lowest of these (kJ/mol)
C[C@@H]1CCCC[C@@H](NS(=O)(=O)c2cn[nH]c2)C[C@@H]1C  4.4
C[C@@H]1CCCC[C@H](NS(=O)(=O)c2cn[nH]c2)C[C@@H]1C   4.3
C[C@@H]1CCCC[C@@H](NS(=O)(=O)c2cn[nH]c2)C[C@H]1C   1.8
C[C@@H]1CCCC[C@H](NS(=O)(=O)c2cn[nH]c2)C[C@H]1C    0.0

**C12H26O3Si (±1.1 kJ/mol)**

isomer                                       enthalpy above the lowest of these (kJ/mol)
CO[C@@H]1C[C@](O)(CCO)CC[C@@H]1[Si](C)(C)C   17.2
CO[C@@H]1C[C@](O)(CCO)CC[C@H]1[Si](C)(C)C    10.3
CO[C@@H]1C[C@@](O)(CCO)CC[C@H]1[Si](C)(C)C   9.5
CO[C@@H]1C[C@@](O)(CCO)CC[C@@H]1[Si](C)(C)C  0.0

**C10H14N2 (±0.9 kJ/mol)**

isomer             enthalpy above the lowest of these (kJ/mol)
NCC/C=N\Cc1ccccc1  15.1
NCC/C=N/Cc1ccccc1  0.0

**C7H12O5S (±1 kJ/mol)**

isomer                                enthalpy above the lowest of these (kJ/mol)
CS(=O)(=O)[C@@H]1CCC[C@H](C(=O)O)O1   2.8
CS(=O)(=O)[C@@H]1CCC[C@@H](C(=O)O)O1  0.0

**C6H12BNO2 (±0.8 kJ/mol)**

isomer              enthalpy above the lowest of these (kJ/mol)
C=CCC/C(=N/C)B(O)O  15.2
C=CCC/C(=N\C)B(O)O  0.0